**Computed tautomers (gas phase, 298.15 K, ±0.5 kcal/mol)**

tautomer A: tautomer B, ΔH (A to B) (kcal/mol), ΔG (A to B) (kcal/mol)
COC(=O)C1=CCC(=N)S1: COC(=O)c1ccc(N)s1, -11.3, -11.2
COC(O)=C1C=CC(=N)S1: COC(=O)c1ccc(N)s1, -29.6, -29.4
COC(=O)C1C=CC(=N)S1: COC(=O)c1ccc(N)s1, -11.4, -11.5
COC(O)=C1C=CC(=S)S1: COC(=O)c1ccc(S)s1, -25.0, -25.5
COC(=O)C1C=CC(=S)S1: COC(=O)c1ccc(S)s1, -10.2, -10.8
COC(=O)C1=CCC(=S)S1: COC(=O)c1ccc(S)s1, -11.0, -11.4
C=C(O)Oc1ccc(COC)s1: COCc1ccc(OC(C)=O)s1, -26.0, -26.3
C=C(O)Cc1ccc(-c2ccc(OC)cc2)s1: COc1ccc(-c2ccc(CC(C)=O)s2)cc1, -11.4, -12.1
COc1ccc(-c2ccc(C=C(C)O)s2)cc1: COc1ccc(-c2ccc(CC(C)=O)s2)cc1, -5.6, -6.4
COc1ccc(N=C(C)O)s1: COc1ccc(NC(C)=O)s1, -10.0, -10.3
COC1=CCC(=NC(C)=O)S1: COc1ccc(NC(C)=O)s1, -8.7, -9.4
C=C(O)Nc1ccc(OC)s1: COc1ccc(NC(C)=O)s1, -23.6, -24.0
C=C(O)N=C1CC=C(OC)S1: COc1ccc(NC(C)=O)s1, -26.9, -27.8
C=C(O)Oc1ccc(OC)s1: COc1ccc(OC(C)=O)s1, -24.4, -24.3